Conformers, computed (gas phase, atoms numbered as in the SMILES, hydrogens last, from a machine-learned potential, ±0.4 kJ/mol)

CC(=O)c1cnco1

conformer,shape,energy above the lowest (kJ/mol)
1,C1-C2-C4-C5 -180°,0.0
2,C1-C2-C4-C5 0°,2.8

COC(=O)c1cnco1

conformer,shape,energy above the lowest (kJ/mol)
1,C1-O2-C3-O4 0°; O2-C3-C5-C6 -1°,0.0
2,C1-O2-C3-O4 0°; O2-C3-C5-C6 -180°,0.2

N#Cc1ccc(-c2cnco2)cc1

conformer,shape,energy above the lowest (kJ/mol)
1,C5-C6-C7-C8 -1°,0.0
2,C5-C6-C7-C8 -89°,18.1

NC(=O)c1cnco1

conformer,shape,energy above the lowest (kJ/mol)
1,H9-N1-C2-O3 -2°; N1-C2-C4-C5 180°,0.0
2,H9-N1-C2-O3 -1°; N1-C2-C4-C5 0°,11.9